## Effects of one substituent (calculated, gas phase)

### Length of the C-C bond

| substituent | molecule | length of the C-C bond (Å) |
| --- | --- | --- |
| H | CC(=O)CC=N | 1.494 |
| carboxy | CC(=O)CC(=N)C(=O)O | 1.495 |
| phenoxy | CC(=O)CC(=N)Oc1ccccc1 | 1.505 |
| hydroxy | CC(=O)CC(=N)O | 1.509 |
| vinyl | C=CC(=N)CC(C)=O | 1.510 |
| 4-pyridyl | CC(=O)CC(=N)c1ccncc1 | 1.513 |
| cyclobutyl | CC(=O)CC(=N)C1CCC1 | 1.513 |

### Length of the C:C bond

| substituent | molecule | length of the C:C bond (Å) |
| --- | --- | --- |
| fluoro | CC(=O)Oc1nc(F)co1 | 1.347 |
| bromo | CC(=O)Oc1nc(Br)co1 | 1.349 |
| chloro | CC(=O)Oc1nc(Cl)co1 | 1.349 |
| benzyl | CC(=O)Oc1nc(Cc2ccccc2)co1 | 1.350 |
| nitro | CC(=O)Oc1nc([N+](=O)[O-])co1 | 1.350 |
| carboxy | CC(=O)Oc1nc(C(=O)O)co1 | 1.350 |
| hydroxy | CC(=O)Oc1nc(O)co1 | 1.350 |
| cyclopropyl | CC(=O)Oc1nc(C2CC2)co1 | 1.351 |
| methoxy | COc1coc(OC(C)=O)n1 | 1.354 |
| ethynyl | C#Cc1coc(OC(C)=O)n1 | 1.355 |
| formyl | CC(=O)Oc1nc(C=O)co1 | 1.355 |
| phenyl | CC(=O)Oc1nc(-c2ccccc2)co1 | 1.355 |

### Length of the C=O bond

| substituent | molecule | length of the C=O bond (Å) |
| --- | --- | --- |
| formyl | O=CCC(=O)c1cccc(S)c1 | 1.214 |
| amino | NCC(=O)c1cccc(S)c1 | 1.214 |
| acetyl | CC(=O)CC(=O)c1cccc(S)c1 | 1.214 |
| tert-butyl | CC(C)(C)CC(=O)c1cccc(S)c1 | 1.215 |
| mercapto | O=C(CS)c1cccc(S)c1 | 1.215 |
| dimethylamino | CN(C)CC(=O)c1cccc(S)c1 | 1.215 |
| acetamido | CC(=O)NCC(=O)c1cccc(S)c1 | 1.216 |
| methylthio | CSCC(=O)c1cccc(S)c1 | 1.216 |
| benzyl | O=C(CCc1ccccc1)c1cccc(S)c1 | 1.216 |
| aminomethyl | NCCC(=O)c1cccc(S)c1 | 1.216 |
| carbamoyl | NC(=O)CC(=O)c1cccc(S)c1 | 1.217 |
| carboxy | O=C(O)CC(=O)c1cccc(S)c1 | 1.222 |